## Calculated bond lengths and angles of CCc1ccccc1Oc1nnco1 (gas phase, atoms numbered as in the SMILES, hydrogens last)

bond: length (Å)
- C1-C2: 1.528
- C2-C3: 1.502
- C3:C4: 1.394
- C4:C5: 1.390
- C5:C6: 1.390
- C6:C7: 1.390
- C7:C8: 1.382
- C8-O9: 1.409
- O9-C10: 1.320
- C10:N11: 1.288
- N11:N12: 1.410
- N12:C13: 1.281
- C13:O14: 1.364
- C8:C3: 1.390
- O14:C10: 1.346

angle: value (degrees)
- C1-C2-C3: 112.1
- C2-C3-C4: 121.8
- C2-C3-C8: 121.7
- C4-C3-C8: 116.5
- C3-C4-C5: 121.5
- C4-C5-C6: 120.1
- C5-C6-C7: 119.6
- C6-C7-C8: 118.8
- C7-C8-O9: 117.7
- C7-C8-C3: 123.4
- O9-C8-C3: 118.9
- C8-O9-C10: 115.4
- O9-C10-N11: 130.6
- O9-C10-O14: 114.5